Enthalpies of homolysis (computed, gas phase, 298.15 K, ±0.6 kcal/mol)

COC(=O)C(O)C(=O)Cc1ccc(N)cc1

{"bond": "C-C", "radicals_formed": "COC(=O)[CH]O + Nc1ccc(C[C]=O)cc1", "enthalpy_of_homolysis_kcal_per_mol": 69.4}
{"bond": "C-C", "radicals_formed": "CO[C]=O + Nc1ccc(CC(=O)[CH]O)cc1", "enthalpy_of_homolysis_kcal_per_mol": 73.3}
{"bond": "C-C", "radicals_formed": "COC(=O)C(O)[C]=O + [CH2]c1ccc(N)cc1", "enthalpy_of_homolysis_kcal_per_mol": 74.9}
{"bond": "C-H", "radicals_formed": "COC(=O)C(O)C(=O)[CH]c1ccc(N)cc1 + hydrogen atom ([H])", "enthalpy_of_homolysis_kcal_per_mol": 81.1}
{"bond": "C-H", "radicals_formed": "COC(=O)[C](O)C(=O)Cc1ccc(N)cc1 + hydrogen atom ([H])", "enthalpy_of_homolysis_kcal_per_mol": 82.5}
{"bond": "C-O", "radicals_formed": "COC(=O)[CH]C(=O)Cc1ccc(N)cc1 + hydroxyl radical ([OH])", "enthalpy_of_homolysis_kcal_per_mol": 88.9}
{"bond": "C-O", "radicals_formed": "methyl radical ([CH3]) + Nc1ccc(CC(=O)C(O)C([O])=O)cc1", "enthalpy_of_homolysis_kcal_per_mol": 89.3}
{"bond": "N-H", "radicals_formed": "COC(=O)C(O)C(=O)Cc1ccc([NH])cc1 + hydrogen atom ([H])", "enthalpy_of_homolysis_kcal_per_mol": 91.1}
{"bond": "C-C", "radicals_formed": "[CH2]C(=O)C(O)C(=O)OC + Nc1cc[c]cc1", "enthalpy_of_homolysis_kcal_per_mol": 99.4}
{"bond": "C-H", "radicals_formed": "[CH2]OC(=O)C(O)C(=O)Cc1ccc(N)cc1 + hydrogen atom ([H])", "enthalpy_of_homolysis_kcal_per_mol": 100.3}
{"bond": "C-O", "radicals_formed": "methoxy radical (C[O]) + Nc1ccc(CC(=O)C(O)[C]=O)cc1", "enthalpy_of_homolysis_kcal_per_mol": 100.3}
{"bond": "C-N", "radicals_formed": "COC(=O)C(O)C(=O)Cc1cc[c]cc1 + amino radical ([NH2])", "enthalpy_of_homolysis_kcal_per_mol": 104.6}
{"bond": "O-H", "radicals_formed": "COC(=O)C([O])C(=O)Cc1ccc(N)cc1 + hydrogen atom ([H])", "enthalpy_of_homolysis_kcal_per_mol": 109.1}
{"bond": "C-H", "radicals_formed": "COC(=O)C(O)C(=O)Cc1[c]cc(N)cc1 + hydrogen atom ([H])", "enthalpy_of_homolysis_kcal_per_mol": 113.0}
{"bond": "C-H", "radicals_formed": "COC(=O)C(O)C(=O)Cc1c[c]c(N)cc1 + hydrogen atom ([H])", "enthalpy_of_homolysis_kcal_per_mol": 113.1}

O=C(O)Cn1cccc1

{"bond": "C-N", "radicals_formed": "[CH2]C(=O)O + C1=C[N]C=C1", "enthalpy_of_homolysis_kcal_per_mol": 73.0}
{"bond": "C-C", "radicals_formed": "O=[C]O + [CH2]n1cccc1", "enthalpy_of_homolysis_kcal_per_mol": 82.5}
{"bond": "C-H", "radicals_formed": "O=C(O)[CH]n1cccc1 + hydrogen atom ([H])", "enthalpy_of_homolysis_kcal_per_mol": 84.0}
{"bond": "C-O", "radicals_formed": "O=[C]Cn1cccc1 + hydroxyl radical ([OH])", "enthalpy_of_homolysis_kcal_per_mol": 108.7}
{"bond": "O-H", "radicals_formed": "[O]C(=O)Cn1cccc1 + hydrogen atom ([H])", "enthalpy_of_homolysis_kcal_per_mol": 110.1}
{"bond": "C-H", "radicals_formed": "O=C(O)Cn1c[c]cc1 + hydrogen atom ([H])", "enthalpy_of_homolysis_kcal_per_mol": 119.4}
{"bond": "C-H", "radicals_formed": "O=C(O)Cn1[c]ccc1 + hydrogen atom ([H])", "enthalpy_of_homolysis_kcal_per_mol": 119.9}